Enthalpies of isomers, calculated (gas phase, 298.15 K)

C9H20OSi (±0.9 kJ/mol)

isomer: enthalpy above the lowest of these (kJ/mol)
CO[C@H]1CCC[C@H]1[Si](C)(C)C: 0.0
CO[C@H]1CCC[C@@H]1[Si](C)(C)C: 1.2

C19H35N3O2 (±1.4 kJ/mol)

CO[C@]1(CN)C[C@@H](C)[C@@H](NC(=O)N[C@@H]2C[C@H]3CCCC[C@]3(C)C2)C1: 6.1
CO[C@]1(CN)C[C@@H](C)[C@@H](NC(=O)N[C@H]2C[C@H]3CCCC[C@@]3(C)C2)C1: 0.0
CO[C@]1(CN)C[C@@H](C)[C@@H](NC(=O)N[C@@H]2C[C@H]3CCCC[C@@]3(C)C2)C1: 0.6
CO[C@]1(CN)C[C@H](C)[C@H](NC(=O)N[C@@H]2C[C@@H]3CCCC[C@]3(C)C2)C1: 0.2

C4H11O5PS (±2 kJ/mol)

CSC[C@H](O)COP(=O)(O)O: 0.0
CS(=O)(=O)CCCP(=O)(O)O: 54.7
CO[P@](C)(=O)OCS(C)(=O)=O: 165.9
COP(=O)(OC)OC[S@](C)=O: 182.3

C11H13F3N2OS (±1.2 kJ/mol)

FC(F)(F)O[C@H]1CCC[C@H](/N=C/c2ccsn2)C1: 0.0
FC(F)(F)O[C@H]1CCC[C@H](/N=C\c2ccsn2)C1: 21.9
FC(F)(F)O[C@H]1CCC[C@@H](/N=C/c2ccsn2)C1: 0.3
FC(F)(F)O[C@H]1CCC[C@@H](/N=C\c2ccsn2)C1: 21.1

C9H8ClN (±2 kJ/mol)

Cc1cc2cccc(Cl)c2[nH]1: 0.0
N#CCCc1cccc(Cl)c1: 50.8
C#Cc1cccc(NCCl)c1: 199.7
CC#Cc1cccnc1CCl: 187.8
C#CCNc1cccc(Cl)c1: 228.2
C#CCc1ncccc1CCl: 214.4

C9H17NO2S3 (±1 kJ/mol)

N[C@H](SCCO)S[C@H]1CCC[C@@H]2S[C@@H]2O1: 1.6
N[C@H](SCCO)S[C@H]1CCC[C@H]2S[C@@H]2O1: 55.3
N[C@H](SCCO)S[C@H]1CCC[C@H]2S[C@H]2O1: 0.0
N[C@H](SCCO)S[C@H]1CCC[C@@H]2S[C@H]2O1: 45.3